## Conformers, computed (isolated molecules, atoms numbered as in the SMILES, hydrogens last, ±0.1 kcal/mol)

### CO[C@](C)(O)c1ccc(C(F)(F)F)cc1

conformer,shape,energy above the lowest (kcal/mol)
1,C1-O2-C3-C4 178°; O2-C3-O5-H22 65°; O2-C3-C6-C7 138°; C8-C9-C10-F11 29°,0.00
2,C1-O2-C3-C4 54°; O2-C3-O5-H22 -62°; O2-C3-C6-C7 -20°; C8-C9-C10-F11 31°,0.80
3,C1-O2-C3-C4 168°; O2-C3-O5-H22 -81°; O2-C3-C6-C7 159°; C8-C9-C10-F11 -31°,1.89
4,C1-O2-C3-C4 65°; O2-C3-O5-H22 92°; O2-C3-C6-C7 -39°; C8-C9-C10-F11 152°,3.89
5,C1-O2-C3-C4 -59°; O2-C3-O5-H22 -57°; O2-C3-C6-C7 33°; C8-C9-C10-F11 -32°,4.27

### CO[C@](C)(O)c1ccc(C)cc1

conformer,shape,energy above the lowest (kcal/mol)
1,C1-O2-C3-C4 180°; O2-C3-O5-H19 64°; O2-C3-C6-C7 -45°,0.00
2,C1-O2-C3-C4 54°; O2-C3-O5-H19 -66°; O2-C3-C6-C7 162°,0.79
3,C1-O2-C3-C4 170°; O2-C3-O5-H19 -83°; O2-C3-C6-C7 152°,1.41
4,C1-O2-C3-C4 -64°; O2-C3-O5-H19 48°; O2-C3-C6-C7 55°,4.00
5,C1-O2-C3-C4 63°; O2-C3-O5-H19 91°; O2-C3-C6-C7 -36°,4.18

### CO[C@](C)(O)c1ccccc1

conformer,shape,energy above the lowest (kcal/mol)
1,C1-O2-C3-C4 180°; O2-C3-O5-H18 64°; O2-C3-C6-C7 -45°,0.00
2,C1-O2-C3-C4 54°; O2-C3-O5-H18 -64°; O2-C3-C6-C7 162°,0.80
3,C1-O2-C3-C4 170°; O2-C3-O5-H18 -83°; O2-C3-C6-C7 153°,1.48
4,C1-O2-C3-C4 -63°; O2-C3-O5-H18 47°; O2-C3-C6-C7 -124°,4.09
5,C1-O2-C3-C4 66°; O2-C3-O5-H18 91°; O2-C3-C6-C7 -39°,4.18

### CO[C@](N)(O)CCC(=O)O

conformer,shape,energy above the lowest (kcal/mol)
1,C1-O2-C3-N4 63°; O2-C3-N4-H14 35°; O2-C3-O5-H16 -77°; O2-C3-C6-C7 38°; C3-C6-C7-C8 67°; hydrogen bond O5-H···O9 1.81 Å,0.00
2,C1-O2-C3-N4 54°; O2-C3-N4-H14 158°; O2-C3-O5-H16 -70°; O2-C3-C6-C7 32°; C3-C6-C7-C8 66°; hydrogen bond O5-H···O9 1.85 Å,0.81
3,C1-O2-C3-N4 169°; O2-C3-N4-H14 37°; O2-C3-O5-H16 -109°; O2-C3-C6-C7 -179°; C3-C6-C7-C8 -85°; hydrogen bond O5-H···O9 1.87 Å,1.11
4,C1-O2-C3-N4 69°; O2-C3-N4-H14 -79°; O2-C3-O5-H16 -50°; O2-C3-C6-C7 78°; C3-C6-C7-C8 -47°; hydrogen bond O5-H···O9 2.00 Å,2.21
5,C1-O2-C3-N4 46°; O2-C3-N4-H14 115°; O2-C3-O5-H16 -39°; O2-C3-C6-C7 169°; C3-C6-C7-C8 88°; hydrogen bond N4-H···O9 2.12 Å,2.34

### CO[C@](N)(O)CCCO

conformer,shape,energy above the lowest (kcal/mol)
1,C1-O2-C3-N4 -54°; O2-C3-N4-H13 -75°; O2-C3-O5-H15 -54°; O2-C3-C6-C7 40°; C3-C6-C7-C8 60°; hydrogen bond O5-H···O9 1.82 Å; hydrogen bond O9-H···O2 2.20 Å,0.00
2,C1-O2-C3-N4 165°; O2-C3-N4-H13 65°; O2-C3-O5-H15 160°; O2-C3-C6-C7 -73°; C3-C6-C7-C8 62°; hydrogen bond O9-H···O2 1.87 Å,0.07
3,C1-O2-C3-N4 49°; O2-C3-N4-H13 175°; O2-C3-O5-H15 -51°; O2-C3-C6-C7 -169°; C3-C6-C7-C8 -62°; hydrogen bond O9-H···O5 1.90 Å,0.36
4,C1-O2-C3-N4 55°; O2-C3-N4-H13 -58°; O2-C3-O5-H15 -62°; O2-C3-C6-C7 -41°; C3-C6-C7-C8 -51°; hydrogen bond O9-H···N4 2.08 Å,1.57
5,C1-O2-C3-N4 -62°; O2-C3-N4-H13 -63°; O2-C3-O5-H15 19°; O2-C3-C6-C7 -178°; C3-C6-C7-C8 -55°; hydrogen bond O9-H···O5 2.06 Å,1.81

### CO[C@](N)(O)COC(C)=O

conformer,shape,energy above the lowest (kcal/mol)
1,C1-O2-C3-N4 65°; O2-C3-N4-H14 -93°; O2-C3-O5-H16 -80°; O2-C3-C6-O7 34°; C3-C6-O7-C8 69°; hydrogen bond O5-H···O10 1.82 Å,0.00
2,C1-O2-C3-N4 63°; O2-C3-N4-H14 -175°; O2-C3-O5-H16 -85°; O2-C3-C6-O7 180°; C3-C6-O7-C8 -90°; hydrogen bond O5-H···O10 2.08 Å,0.22
3,C1-O2-C3-N4 52°; O2-C3-N4-H14 -85°; O2-C3-O5-H16 -69°; O2-C3-C6-O7 172°; C3-C6-O7-C8 -90°; hydrogen bond O5-H···O10 2.24 Å,0.44
4,C1-O2-C3-N4 176°; O2-C3-N4-H14 20°; O2-C3-O5-H16 86°; O2-C3-C6-O7 -49°; C3-C6-O7-C8 -94°,0.70
5,C1-O2-C3-N4 62°; O2-C3-N4-H14 67°; O2-C3-O5-H16 -70°; O2-C3-C6-O7 69°; C3-C6-O7-C8 -177°,1.79